Tautomeric equilibria (computed, gas phase, 298.15 K, ±0.4 kcal/mol)

tautomer A: tautomer B; ΔH (A to B) (kcal/mol); ΔG (A to B) (kcal/mol)
- C#Cc1ccccc1S: C#CC1=CC=CCC1=S; 28.0; 27.5